Computed conformers of CC#CC/C(Cc1ccccc1)=N/O (isolated molecules, atoms numbered as in the SMILES, hydrogens last, from a machine-learned potential, ±0.1 kcal/mol)

| conformer | shape | energy above the lowest (kcal/mol) |
| --- | --- | --- |
| 1 | C3-C4-C5-C6 56°; C4-C5-C6-C7 70°; C5-C6-C7-C8 72°; C5-N13-O14-H27 -177° | 0.00 |
| 2 | C3-C4-C5-C6 59°; C4-C5-C6-C7 72°; C5-C6-C7-C8 72°; C5-N13-O14-H27 -177° | 0.00 |
| 3 | C3-C4-C5-C6 55°; C4-C5-C6-C7 69°; C5-C6-C7-C8 79°; C5-N13-O14-H27 -178° | 0.01 |
| 4 | C3-C4-C5-C6 56°; C4-C5-C6-C7 66°; C5-C6-C7-C8 75°; C5-N13-O14-H27 -178° | 0.01 |
| 5 | C3-C4-C5-C6 59°; C4-C5-C6-C7 73°; C5-C6-C7-C8 69°; C5-N13-O14-H27 -178° | 0.02 |